# Heats of reaction, calculated (isolated molecules, 298.15 K, ±0.5 to 1.1 kcal/mol)

reaction,type,reaction enthalpy (kcal/mol),Gibbs energy of reaction (kcal/mol)
CCC1CCC(Cl)C1 → CCC1CC=CC1 + hydrogen chloride (Cl),loss of hydrogen chloride,14.6,3.8
CCC1CCC(Cl)C1 + chlorine (ClCl) → CCC1(Cl)CCC(Cl)C1 + hydrogen chloride (Cl),chlorination of a saturated carbon,-33.0,-32.1
NS(=O)(=O)c1sc(F)cc1OC(F)(F)F + nitric acid (O[N+](=O)[O-]) → NS(=O)(=O)c1sc(F)c([N+](=O)[O-])c1OC(F)(F)F + water (O),nitration of the aromatic ring with nitric acid,-17.2,-15.4
NS(=O)(=O)c1sc(F)cc1OC(F)(F)F + chlorine (ClCl) → NS(=O)(=O)c1sc(F)c(Cl)c1OC(F)(F)F + hydrogen chloride (Cl),chlorination of the aromatic ring,-22.8,-22.2
C=CC=CCOC=C + chlorine (ClCl) → C=CC=CC(Cl)OC=C + hydrogen chloride (Cl),chlorination of a saturated carbon,-31.2,-30.3
C=CC=CCOC=C + hydrogen bromide (Br) → C=CCC(Br)COC=C,addition of hydrogen bromide to the C=C bond,-14.1,-3.2
CCc1cnc2c(C(C)(CC)CC)onc2c1B(O)O + chlorine (ClCl) → CCC(C)(CC)c1onc2c(B(O)O)c(CCCl)cnc12 + hydrogen chloride (Cl),chlorination of a saturated carbon,-28.8,-27.5
CCc1cnc2c(C(C)(CC)CC)onc2c1B(O)O + chlorine (ClCl) → CCc1c(Cl)nc2c(C(C)(CC)CC)onc2c1B(O)O + hydrogen chloride (Cl),chlorination of the aromatic ring,-29.7,-28.7